Calculated positions (Å) and forces (kJ/mol/Å, ±0.9), distorted molecules. Atoms in the order of the SMILES, hydrogens last

CP(C)[C@H]1C(=O)NC(=O)[C@H]1[Si](C)(C)C:

Energy above the relaxed shape: 149.3 kJ/mol

32
positions, forces
C -2.249 -2.747 -0.721 45.5 221.0 -125.5
P -1.583 -1.001 -0.425 -92.1 -112.6 229.1
C -1.532 -0.373 -2.055 204.5 45.1 -266.9
C 0.169 -1.373 -0.046 139.9 -180.2 -68.6
C 0.817 -1.938 -1.394 -29.9 -135.8 282.9
O 0.718 -3.065 -1.850 -13.9 133.0 -20.0
N 1.665 -0.960 -1.769 209.1 82.3 -381.7
C 1.832 0.135 -0.956 -37.5 22.6 141.3
O 2.459 1.155 -1.144 2.0 -67.5 -75.8
C 1.094 -0.205 0.307 75.8 -7.6 127.0
Si 0.440 1.320 1.198 3.4 52.0 75.3
C -0.524 0.771 2.660 -245.3 -144.9 89.7
C -0.589 2.448 0.164 -137.9 -249.1 -124.3
C 1.878 2.295 1.865 377.0 -470.9 -365.1
H -3.254 -2.550 -1.085 -12.5 -40.7 5.3
H -2.229 -3.289 0.168 -23.2 -76.7 148.0
H -1.642 -3.248 -1.454 9.2 -21.0 -39.7
H -2.528 -0.155 -2.346 -91.6 36.5 -30.4
H -0.905 0.550 -2.201 -74.1 -59.9 53.0
H -1.114 -1.066 -2.832 -40.0 21.5 61.8
H 0.306 -2.186 0.726 -69.9 73.0 -84.2
H 2.172 -0.996 -2.688 -72.6 -6.2 126.6
H 1.912 -0.578 1.050 -115.0 47.6 -117.0
H -1.494 0.165 2.422 146.5 119.4 -1.7
H -0.873 1.595 3.333 50.1 -52.8 -54.3
H 0.009 0.026 3.265 26.2 39.6 7.9
H -0.046 2.654 -0.740 11.8 28.3 -54.7
H -0.765 3.339 0.679 -42.9 136.3 74.5
H -1.586 1.917 -0.115 154.7 105.3 48.2
H 1.681 3.087 2.388 -143.9 446.7 287.7
H 2.564 2.597 0.995 -109.2 -17.6 94.6
H 2.618 1.685 2.473 -104.2 33.3 -43.0

C=C(C)[C@H](O)/C=C\CC#N:

Energy above the relaxed shape: 164.4 kJ/mol

21
positions, forces
C 0.789 -1.930 0.078 246.5 -163.2 247.1
C -0.136 -1.137 -0.302 -273.5 206.5 -146.4
C -0.483 -1.020 -1.742 400.2 208.4 -145.2
C -1.044 -0.344 0.699 263.9 -455.3 156.0
O -2.296 -0.953 0.734 -174.3 118.2 -28.4
C -1.158 1.045 0.498 15.3 528.8 -237.0
C -0.131 2.015 0.501 -397.8 -471.2 92.4
C 1.183 1.679 0.945 345.0 -92.7 20.0
C 2.102 1.625 -0.274 365.1 -104.0 -443.8
N 2.831 1.485 -1.270 -417.1 89.6 561.7
H 1.488 -2.470 -0.511 -0.9 -33.3 -90.9
H 0.995 -2.057 1.127 4.5 12.3 46.1
H -1.480 -1.059 -1.903 -311.6 -57.0 -55.1
H 0.114 -1.684 -2.452 -91.4 57.1 120.5
H -0.209 0.048 -2.093 -28.8 -134.4 48.9
H -0.527 -0.545 1.693 -39.0 32.4 -69.9
H -2.313 -1.893 0.849 72.5 -43.5 8.0
H -2.143 1.378 0.029 121.6 -36.9 95.5
H -0.404 2.979 0.343 -54.3 257.0 -71.0
H 1.631 2.388 1.659 -21.3 4.9 -36.6
H 1.271 0.686 1.465 -24.7 76.5 -71.7

C=C[C@H](CC#N)N/C=C\c1cccs1:

Energy above the relaxed shape: 66.2 kJ/mol

26
positions, forces
C 0.723 -0.508 -2.466 -1.1 -2.9 1.0
C 0.145 -1.680 -2.217 0.2 2.5 -1.1
C -0.428 -2.089 -0.884 4.4 -3.2 1.2
C -1.918 -2.442 -1.018 -2.0 -1.3 1.2
C -2.715 -1.253 -1.322 1.5 -0.9 0.0
N -3.305 -0.284 -1.540 -1.6 1.3 -0.3
N -0.269 -1.113 0.173 9.5 -2.2 1.0
C 0.982 -0.989 0.755 -10.2 -6.3 -6.2
C 1.494 0.079 1.399 -5.9 4.6 -0.7
C 0.908 1.389 1.587 -33.6 29.0 -2.0
C 1.561 2.500 2.072 -52.1 41.7 -3.6
C 0.742 3.655 2.136 -249.0 37.9 -61.6
C -0.633 3.501 1.699 884.1 -631.8 90.4
S -0.739 1.787 1.236 -49.6 92.0 8.8
H 1.097 -0.276 -3.452 0.8 0.3 -1.1
H 0.843 0.243 -1.698 -0.3 1.2 0.8
H 0.050 -2.413 -3.012 0.1 -0.2 0.4
H 0.074 -3.003 -0.555 -1.5 1.0 -0.1
H -2.277 -2.869 -0.083 0.2 0.9 -0.2
H -2.063 -3.174 -1.812 0.3 0.6 -0.3
H -0.748 -0.243 -0.021 -2.1 4.5 2.7
H 1.577 -1.892 0.702 -0.2 1.6 0.0
H 2.482 -0.045 1.818 0.2 1.9 1.1
H 2.600 2.476 2.364 -0.2 7.3 1.4
H 1.080 4.618 2.485 15.1 1.0 4.7
H -1.360 4.105 1.646 -506.9 419.6 -37.0

O=C(O)/C=C\c1ccc(Cl)cc1:

Energy above the relaxed shape: 37.1 kJ/mol

19
positions, forces
O 2.172 1.234 1.337 127.0 118.0 -155.3
C 1.808 0.563 2.234 -166.0 -94.7 204.6
O 2.355 0.597 3.488 52.5 10.3 -71.6
C 0.636 -0.319 2.277 -153.9 -112.5 -90.3
C -0.288 -0.692 1.308 160.5 93.6 100.9
C -0.494 -0.326 -0.097 120.6 29.7 86.2
C -1.560 -0.951 -0.707 -90.4 -56.7 22.2
C -1.869 -0.713 -2.016 -67.2 0.6 -128.5
C -1.083 0.158 -2.780 -176.8 -137.2 -39.4
Cl -1.434 0.436 -4.458 -0.6 -5.5 32.8
C -0.040 0.735 -2.189 401.5 308.6 8.0
C 0.311 0.546 -0.845 -126.8 -79.0 -28.2
H 3.151 1.139 3.386 -12.2 1.4 22.0
H 0.455 -0.778 3.245 20.8 10.1 -13.5
H -1.007 -1.407 1.675 -17.4 -3.6 5.9
H -2.173 -1.624 -0.103 11.3 17.1 -35.8
H -2.721 -1.171 -2.499 -0.6 -12.0 14.1
H 0.636 1.448 -2.784 -115.5 -114.8 80.3
H 1.136 1.025 -0.368 33.0 26.5 -14.4

C=C(C)[C@H](CCC(C)=O)OC(C)=O:

Energy above the relaxed shape: 481.1 kJ/mol

29
positions, forces
C 1.289 -1.064 2.860 -326.6 101.6 -567.7
C 0.491 -1.361 1.694 490.7 -186.4 749.6
C 0.162 -2.876 1.660 -551.0 509.6 -1055.9
C 0.237 -0.322 0.758 -173.2 -324.8 -440.3
C 1.065 -0.717 -0.523 -251.3 226.7 -187.7
C 0.616 0.096 -1.812 -199.4 234.5 209.5
C -0.823 -0.180 -2.328 59.9 -407.9 109.0
C -1.539 0.721 -3.172 -776.3 -138.8 478.9
O -1.317 -1.305 -2.172 87.7 80.5 59.9
O 0.382 0.997 1.119 257.6 -228.9 125.6
C -0.520 1.831 0.785 -355.3 80.9 -220.1
C -0.081 3.137 1.398 -665.9 50.9 -89.6
O -1.550 1.533 0.108 301.5 147.8 206.4
H 1.550 -0.061 2.976 57.6 130.4 52.9
H 1.342 -1.717 3.615 59.4 -228.9 243.9
H -1.084 -2.787 1.500 276.6 -77.1 54.9
H 0.415 -3.361 0.510 -30.8 107.3 336.4
H 0.328 -3.454 2.398 171.5 -343.5 505.1
H -0.788 -0.586 0.454 -18.3 95.1 -11.8
H 2.050 -0.427 -0.348 180.3 -23.3 27.5
H 0.872 -1.715 -0.874 33.2 -67.1 74.6
H 1.266 -0.005 -2.625 109.5 -60.3 -120.3
H 0.637 1.222 -1.625 11.9 -115.7 2.9
H -1.913 1.586 -2.543 9.9 -91.9 -83.2
H -0.972 1.041 -3.805 638.1 409.4 -684.2
H -2.356 0.191 -3.807 101.5 79.1 172.1
H -0.088 3.012 2.449 29.5 -2.9 95.7
H 0.753 3.559 1.025 277.7 98.2 -120.1
H -1.019 3.789 1.116 193.9 -55.0 76.0

C=C/C=C(\C=O)C(F)(F)F:

Energy above the relaxed shape: 130.6 kJ/mol

15
positions, forces
C 1.424 -2.052 1.412 -3.4 -3.4 -5.9
C 0.978 -0.816 1.143 -6.5 3.3 -7.1
C 0.121 -0.586 -0.002 18.9 -29.9 17.7
C -0.401 0.590 -0.400 34.0 93.1 71.9
C -0.203 1.903 0.258 400.5 41.8 529.5
O 0.641 2.129 1.418 -479.9 -120.8 -655.5
C -1.280 0.648 -1.614 -11.5 9.4 -12.8
F -1.452 -0.537 -2.199 4.8 4.8 7.5
F -2.498 1.120 -1.305 2.2 -0.7 0.4
F -0.773 1.480 -2.537 -0.5 -2.2 2.7
H 2.060 -2.247 2.261 1.5 0.4 2.0
H 1.157 -2.891 0.783 0.1 -1.7 -0.1
H 1.242 0.024 1.765 -1.8 7.6 -1.1
H -0.122 -1.463 -0.590 -0.6 0.7 -1.2
H -0.754 2.738 -0.199 42.2 -2.5 52.2